## Proton affinities (computed, gas phase, 298.15 K, machine-learned potential, ±0.02 eV)

### FC(F)(F)c1csc(C(F)(F)F)n1

ion formed: atom; proton affinity (eV)
- FC(F)(F)c1csc(C(F)(F)F)[nH+]1: N; 8.470

### FC(F)(F)c1csc(C2CC2)n1

- FC(F)(F)c1csc(C2CC2)[nH+]1: N; 9.205

### FC(F)(F)c1cscn1

- FC(F)(F)c1csc[nH+]1: N; 8.878